# Vibrations, computed (isolated molecules, harmonic)

## C[Si](C)(C)C1(C(=O)C[C@@H]2CC[C@H]3N[C@H]3OCN2)CCCCC1, C17H32N2O2Si

Harmonic vibrations (cm^-1): 26, 31, 43, 53, 87, 97, 105, 123, 133, 152, 158, 168, 172, 185, 192, 205, 220, 229, 238, 256, 261, 268, 288, 312, 328, 334, 361, 382, 386, 413, 452, 485, 492, 512, 545, 569, 588, 620, 639, 681, 694, 698, 703, 732, 751, 763, 764, 770, 796, 810, 822, 834, 858, 863, 869, 874, 892, 905, 908, 930, 932, 938, 946, 963, 980, 1003, 1040, 1048, 1056, 1065, 1080, 1093, 1107, 1111, 1116, 1145, 1150, 1173, 1184, 1192, 1197, 1210, 1222, 1246, 1257, 1278, 1280, 1286, 1288, 1290, 1294, 1301, 1313, 1331, 1335, 1355, 1371, 1372, 1374, 1380, 1388, 1391, 1398, 1404, 1415, 1429, 1453, 1456, 1461, 1463, 1469, 1472, 1473, 1479, 1480, 1489, 1490, 1492, 1499, 1501, 1504, 1509, 1520, 1731, 3007, 3011, 3013, 3021, 3024, 3027, 3027, 3028, 3031, 3033, 3038, 3045, 3062, 3069, 3072, 3074, 3078, 3081, 3085, 3091, 3099, 3103, 3105, 3108, 3114, 3118, 3120, 3123, 3123, 3127, 3531, 3544
Zero-point energy: 1255 kJ/mol
Entropy at 298.15 K (vibrations below 60 cm^-1 counted as 60): 674.1 J/(mol K)
Rotational constants (GHz): 0.469, 0.150, 0.137

## C[Si](C)(C)[C@@]1(C(=O)N[C@@H]2C[C@H]3CCC[C@H]32)CNCN1, C14H27N3OSi

Harmonic vibrations (cm^-1): 22, 25, 29, 46, 62, 84, 111, 122, 143, 149, 159, 171, 182, 193, 201, 214, 224, 238, 258, 271, 290, 323, 350, 364, 396, 455, 534, 568, 582, 612, 628, 665, 682, 695, 706, 714, 727, 761, 772, 780, 795, 814, 840, 844, 856, 863, 866, 871, 872, 896, 899, 911, 943, 959, 966, 980, 984, 990, 1030, 1051, 1066, 1076, 1089, 1106, 1128, 1130, 1137, 1162, 1178, 1197, 1210, 1229, 1257, 1262, 1273, 1277, 1287, 1289, 1291, 1296, 1297, 1300, 1320, 1336, 1340, 1350, 1357, 1364, 1397, 1448, 1455, 1457, 1461, 1466, 1473, 1477, 1479, 1479, 1488, 1495, 1511, 1512, 1524, 1539, 1703, 3022, 3026, 3030, 3035, 3038, 3041, 3044, 3050, 3050, 3064, 3087, 3093, 3099, 3103, 3104, 3105, 3106, 3109, 3110, 3112, 3113, 3113, 3128, 3130, 3502, 3510, 3592
Zero-point energy: 1060 kJ/mol
Entropy at 298.15 K (vibrations below 60 cm^-1 counted as 60): 631.8 J/(mol K)
Rotational constants (GHz): 0.648, 0.192, 0.177

## C[Si](C)(C)[C@@]1(C(=O)N[C@H]2C[C@@H]3CCC[C@@H]32)CNCN1, C14H27N3OSi

Harmonic vibrations (cm^-1): 1, 28, 35, 39, 61, 78, 118, 120, 142, 152, 161, 171, 183, 191, 196, 214, 231, 236, 252, 272, 296, 318, 352, 365, 401, 451, 531, 569, 595, 610, 625, 664, 683, 693, 706, 710, 727, 761, 771, 781, 794, 813, 841, 844, 857, 863, 866, 871, 874, 894, 900, 910, 945, 959, 964, 980, 983, 990, 1029, 1049, 1066, 1082, 1089, 1104, 1125, 1131, 1138, 1163, 1178, 1195, 1211, 1230, 1260, 1262, 1275, 1276, 1287, 1289, 1292, 1295, 1297, 1302, 1321, 1335, 1341, 1351, 1358, 1364, 1402, 1450, 1455, 1458, 1460, 1466, 1474, 1476, 1480, 1481, 1488, 1494, 1511, 1513, 1524, 1542, 1704, 3021, 3025, 3030, 3036, 3038, 3043, 3049, 3053, 3065, 3075, 3087, 3091, 3098, 3100, 3102, 3104, 3106, 3109, 3110, 3111, 3112, 3114, 3130, 3130, 3502, 3509, 3589
Zero-point energy: 1060 kJ/mol
Entropy at 298.15 K (vibrations below 60 cm^-1 counted as 60): 631.8 J/(mol K)
Rotational constants (GHz): 0.625, 0.200, 0.179

## C[Si](C)(C)[C@@]1(C(=O)c2onnc2C=O)CCN[C@H](OC(F)(F)F)C1, C13H18F3N3O4Si

Harmonic vibrations (cm^-1): 27, 33, 35, 45, 58, 60, 87, 103, 116, 125, 133, 144, 166, 178, 178, 189, 195, 200, 206, 222, 227, 242, 249, 273, 281, 295, 308, 333, 371, 396, 426, 451, 462, 470, 511, 548, 563, 599, 612, 635, 642, 662, 673, 680, 685, 699, 703, 714, 747, 772, 774, 781, 798, 835, 859, 866, 868, 872, 924, 948, 961, 970, 978, 1008, 1021, 1067, 1086, 1116, 1141, 1175, 1194, 1224, 1257, 1258, 1266, 1274, 1292, 1298, 1299, 1305, 1334, 1354, 1370, 1381, 1388, 1412, 1421, 1435, 1454, 1456, 1458, 1467, 1470, 1475, 1495, 1499, 1501, 1507, 1523, 1593, 1707, 1758, 3028, 3029, 3032, 3033, 3047, 3051, 3060, 3097, 3105, 3106, 3109, 3110, 3113, 3122, 3123, 3132, 3158, 3605
Zero-point energy: 825 kJ/mol
Entropy at 298.15 K (vibrations below 60 cm^-1 counted as 60): 706.2 J/(mol K)
Rotational constants (GHz): 0.307, 0.213, 0.160